Calculated forces (eV/Å, ±0.009) and positions (Å), distorted molecules. Atoms in the order of the SMILES, hydrogens last

CC(=O)Cc1ccc(C(N)=O)o1

Energy above the relaxed shape: 4.510 eV

atom Fx Fy Fz x y z
C1 -3.623 -7.580 -0.159 1.152 -2.309 -0.474
C2 4.028 -2.378 0.275 -0.153 -2.126 -1.387
O3 -1.143 1.516 2.202 -0.112 -2.582 -2.540
C4 0.931 3.773 -0.227 -1.276 -1.555 -0.605
C5 -4.361 -12.839 -4.941 -0.866 -0.244 0.403
C6 0.327 3.897 4.043 -1.025 -0.186 1.650
C7 -3.114 -5.783 3.709 -0.490 1.212 1.861
C8 4.644 3.815 -7.787 -0.102 1.614 0.761
C9 -1.429 -5.350 -3.780 0.645 2.924 0.372
N10 0.375 1.800 4.929 0.975 2.914 -1.026
O11 0.923 2.710 1.416 0.911 3.675 1.225
O12 3.495 9.181 -2.168 -0.196 0.502 -0.251
H13 2.798 5.710 1.622 1.582 -1.500 -0.201
H14 -0.508 0.801 -0.773 1.896 -3.058 -0.814
H15 -0.132 1.457 -1.812 0.878 -2.877 0.538
H16 -1.076 1.007 -0.446 -1.951 -1.280 -1.375
H17 -0.954 -2.267 1.715 -1.781 -2.243 -0.051
H18 -0.893 -1.077 1.190 -1.472 -0.829 2.315
H19 0.191 2.142 3.330 -0.427 1.601 2.770
H20 0.405 0.686 -1.049 1.321 3.796 -1.290
H21 -0.886 -1.223 -1.289 0.600 2.257 -1.622

CC(=O)CN(C=O)CCO

Energy above the relaxed shape: 1.798 eV

atom Fx Fy Fz x y z
C1 0.262 0.828 -4.127 -1.391 2.646 0.037
C2 0.333 -1.585 -2.639 -0.785 1.367 0.380
O3 1.141 0.137 2.971 -0.219 1.138 1.389
C4 -4.330 3.707 -0.732 -0.779 0.191 -0.682
N5 8.687 -0.809 -1.474 0.356 -0.495 -0.768
C6 -7.342 3.702 0.665 1.569 0.252 -1.183
O7 -0.055 -2.011 0.521 1.518 1.461 -1.455
C8 -4.903 2.467 2.196 0.652 -1.906 -0.384
C9 -0.535 2.703 1.196 0.828 -2.071 1.118
O10 1.125 -1.034 -1.384 -0.309 -1.594 1.949
H11 -0.735 -1.275 2.316 -0.853 3.168 -0.904
H12 -0.470 -0.354 -0.072 -2.386 2.522 -0.364
H13 0.203 1.475 1.796 -1.464 3.283 0.840
H14 -0.512 -0.107 -0.131 -1.566 -0.477 -0.362
H15 0.389 -1.185 1.022 -1.076 0.743 -1.655
H16 4.022 -2.977 -0.255 2.403 -0.258 -1.272
H17 2.124 -0.942 -1.671 1.453 -2.280 -0.885
H18 0.641 -0.589 -0.146 -0.310 -2.383 -0.633
H19 0.361 -1.725 0.565 0.872 -3.093 1.306
H20 -0.606 -0.633 -0.429 1.743 -1.534 1.485
H21 0.197 0.204 -0.188 -0.258 -0.634 1.983

CS/C=C\c1cccc([N+](=O)[O-])c1

Energy above the relaxed shape: 7.027 eV

atom Fx Fy Fz x y z
C1 -5.641 1.970 -2.736 -0.128 -4.494 1.051
S2 0.563 -2.706 1.938 -0.393 -2.853 -0.013
C3 0.101 6.083 -2.765 0.847 -2.115 0.891
C4 8.324 -9.545 7.792 1.034 -0.645 0.563
C5 -8.202 9.820 -7.829 0.424 0.276 0.007
C6 8.928 -7.941 8.825 -0.637 0.098 -1.223
C7 -5.488 11.423 -4.050 -1.313 0.986 -1.671
C8 1.533 -6.905 0.097 -1.102 2.486 -1.267
C9 -10.239 13.281 -8.291 -0.033 2.580 -0.337
N10 1.287 -0.788 0.505 0.023 4.111 0.103
O11 -0.317 -0.314 -0.388 -0.675 4.928 -0.455
O12 0.117 -0.223 0.133 0.798 4.382 1.005
C13 8.821 -12.842 7.712 0.524 1.744 0.280
H14 0.450 0.624 2.122 -0.523 -4.258 1.979
H15 3.665 -1.334 -0.227 0.808 -4.734 0.828
H16 0.697 -0.551 -0.369 -0.930 -5.124 0.658
H17 -0.135 -0.767 0.132 1.690 -2.520 1.413
H18 -2.506 -0.591 -0.785 2.076 -0.308 1.084
H19 -0.616 -1.353 -1.260 -0.642 -0.930 -1.381
H20 -0.371 0.261 0.015 -1.970 0.782 -2.504
H21 -0.811 2.281 -0.701 -1.641 3.106 -1.872
H22 -0.159 0.114 0.132 1.257 2.017 1.034

O=C(O)Cc1ncccc1[C@H]1CO1

Energy above the relaxed shape: 0.354 eV

atom Fx Fy Fz x y z
O1 -1.023 0.292 -1.967 0.948 -2.680 2.578
C2 0.617 0.154 2.041 0.301 -2.432 1.562
O3 0.546 -0.250 0.887 0.105 -3.316 0.588
C4 0.952 -0.539 -1.743 -0.426 -1.067 1.430
C5 -0.730 -0.286 -0.063 -0.467 -0.528 -0.004
N6 0.797 0.575 1.095 -0.866 -1.403 -0.976
C7 -0.306 1.172 -1.368 -0.900 -0.974 -2.221
C8 0.816 -0.386 1.700 -0.661 0.377 -2.601
C9 -1.463 -2.945 -0.611 -0.241 1.285 -1.594
C10 0.595 0.843 0.648 -0.200 0.815 -0.283
C11 -1.040 -1.811 -1.414 0.182 1.812 0.827
C12 0.803 0.678 -0.045 1.560 2.186 0.975
O13 0.530 -0.133 0.188 0.573 3.083 0.376
H14 -0.405 0.345 -0.673 -0.402 -2.887 -0.113
H15 -0.831 -0.126 0.351 -1.427 -1.218 1.765
H16 0.243 0.136 0.471 0.066 -0.358 2.063
H17 0.054 0.228 0.377 -1.171 -1.701 -2.994
H18 -0.128 -0.050 -0.363 -0.708 0.694 -3.622
H19 0.449 1.637 -0.226 -0.083 2.284 -1.822
H20 0.031 0.257 0.364 -0.494 1.773 1.664
H21 0.093 0.191 0.357 1.903 2.506 1.938
H22 -0.600 0.020 -0.008 2.358 1.824 0.320